Electron affinities of radicals, computed (gas phase, 298.15 K, from a machine-learned potential, ±2 kJ/mol)

| radical | anion | electron affinity (kJ/mol) |
| --- | --- | --- |
| Cc1cc(C[NH])nc(Br)n1 | Cc1cc(C[NH-])nc(Br)n1 | 145 |
| [O]c1c(O)cccc1C1CC1 | [O-]c1c(O)cccc1C1CC1 | 221 |
| [O]c1cccc(C2CC2)c1O | [O-]c1cccc(C2CC2)c1O | 225 |
| [CH2]S(=O)(=O)c1cccc(C(=O)OCC2CC2)c1 | [CH2-]S(=O)(=O)c1cccc(C(=O)OCC2CC2)c1 | 243 |